**Electron affinities of radicals, calculated (gas phase, 298.15 K, ±2 kJ/mol)**

{"radical": "[C]#CC(C)N=[N+]=[N-]", "anion": "[C-]#CC(C)N=[N+]=[N-]", "electron_affinity_kj_per_mol": 327.2}
{"radical": "[CH2]C(=O)CC(C)N=[N+]=[N-]", "anion": "[CH2-]C(=O)CC(C)N=[N+]=[N-]", "electron_affinity_kj_per_mol": 215.6}
{"radical": "CC(=O)[CH]C(C)N=[N+]=[N-]", "anion": "CC(=O)[CH-]C(C)N=[N+]=[N-]", "electron_affinity_kj_per_mol": 222.6}
{"radical": "[CH2]C(=O)CCCN=[N+]=[N-]", "anion": "[CH2-]C(=O)CCCN=[N+]=[N-]", "electron_affinity_kj_per_mol": 201.6}
{"radical": "CC(=O)[CH]CCN=[N+]=[N-]", "anion": "CC(=O)[CH-]CCN=[N+]=[N-]", "electron_affinity_kj_per_mol": 203.2}